Tautomeric equilibria, calculated (isolated molecules, 298.15 K, from a machine-learned potential, ±3 kJ/mol):

tautomer A: tautomer B | ΔH (A to B) (kJ/mol) | ΔG (A to B) (kJ/mol)
COC(=O)CNC(=O)C(CCl)C1CC1: COC(O)=CNC(O)=C(CCl)C1CC1 | 209.3 | 210.2
COC(=O)CNC(=O)C(CCl)C1CC1: COC(O)=CN=C(O)C(CCl)C1CC1 | 148.1 | 151.0
COC(=O)CNC(=O)C(CCl)C1CC1: COC(O)=CNC(=O)C(CCl)C1CC1 | 93.6 | 97.2
COC(=O)CNC(=O)C(CCl)C1CC1: COC(=O)CN=C(O)C(CCl)C1CC1 | 59.7 | 64.2
COC(=O)c1c[nH]c2cc(Cl)ccc12: COC(O)=C1C=Nc2cc(Cl)ccc21 | 125.3 | 123.5
COC(=O)c1c[nH]c2cc(Cl)ccc12: COC(=O)C1C=Nc2cc(Cl)ccc21 | 68.7 | 68.4